Tautomeric equilibria (calculated, isolated molecules, 298.15 K, machine-learned potential, ±0.4 kcal/mol):

tautomer A: tautomer B | ΔH (A to B) (kcal/mol) | ΔG (A to B) (kcal/mol)
O=C(O)CN=CCCl: OC(O)=CN=CCCl | 14.1 | 14.3
O=C(O)CN=CCF: OC(O)=CN=CCF | 14.1 | 14.3
O=C(O)CN=CCS: OC(O)=CN=CCS | 14.9 | 15.1
O=CCC=NCC(=O)O: O=CC=CNCC(=O)O | -7.2 | -7.0
O=CCC=NCC(=O)O: OC=CC=NC=C(O)O | 13.0 | 14.0
O=CCC=NCC(=O)O: O=CC=CNC=C(O)O | 13.8 | 14.3
O=CCC=NCC(=O)O: O=C(O)CN=CC=CO | -3.8 | -2.9
O=CCC=NCC1CC1: O=CC=CNCC1CC1 | -9.1 | -8.4
O=CCC=NCC1CC1: OC=CC=NCC1CC1 | -4.5 | -3.4
O=CCC=NCO: O=CC=CNCO | -6.5 | -5.6
O=CCC=NCO: OC=CC=NCO | -4.3 | -3.1
O=CCC=NCS: OC=CC=NCS | -4.5 | -3.2
O=CCC=NCS: O=CC=CNCS | -7.4 | -6.8
O=CCC=NC[N+](=O)[O-]: O=CCC=NC=[N+]([O-])O | 7.6 | 8.4
O=CCC=NC[N+](=O)[O-]: O=[N+]([O-])CN=CC=CO | -4.6 | -3.3
O=CCC=NC[N+](=O)[O-]: O=CC=CNC[N+](=O)[O-] | -6.8 | -6.0
O=CCC=NC[N+](=O)[O-]: [O-][N+](O)=CN=CC=CO | 8.4 | 9.7
O=CCN=CCBr: OC=CN=CCBr | -0.7 | 0.2
O=CCN=CCC1CC1: OC=CN=CCC1CC1 | -0.2 | 0.6
O=CCN=CCF: OC=CN=CCF | -0.6 | 0.3
O=CCN=CCS: OC=CN=CCS | -0.5 | 0.4